**Computed conformers (isolated molecules, atoms numbered as in the SMILES, hydrogens last, from a machine-learned potential, ±0.4 kJ/mol)**

**CC(=O)CCO/C=C\CN**

| conformer | shape | energy above the lowest (kJ/mol) |
| --- | --- | --- |
| 1 | C1-C2-C4-C5 137°; C2-C4-C5-O6 -77°; C4-C5-O6-C7 77°; C5-O6-C7-C8 -140°; C7-C8-C9-N10 114° | 0.0 |
| 2 | C1-C2-C4-C5 -133°; C2-C4-C5-O6 75°; C4-C5-O6-C7 -79°; C5-O6-C7-C8 145°; C7-C8-C9-N10 -43° | 1.1 |
| 3 | C1-C2-C4-C5 -179°; C2-C4-C5-O6 179°; C4-C5-O6-C7 -180°; C5-O6-C7-C8 -174°; C7-C8-C9-N10 127° | 2.7 |
| 4 | C1-C2-C4-C5 137°; C2-C4-C5-O6 -77°; C4-C5-O6-C7 81°; C5-O6-C7-C8 -157°; C7-C8-C9-N10 124° | 3.1 |
| 5 | C1-C2-C4-C5 -178°; C2-C4-C5-O6 179°; C4-C5-O6-C7 76°; C5-O6-C7-C8 -157°; C7-C8-C9-N10 130° | 3.7 |

**CC(=O)CCO/C=C/P(C)C**

| conformer | shape | energy above the lowest (kJ/mol) |
| --- | --- | --- |
| 1 | C1-C2-C4-C5 173°; C2-C4-C5-O6 178°; C4-C5-O6-C7 180°; C5-O6-C7-C8 0°; C7-C8-P9-C10 130° | 0.0 |
| 2 | C1-C2-C4-C5 112°; C2-C4-C5-O6 -62°; C4-C5-O6-C7 -80°; C5-O6-C7-C8 0°; C7-C8-P9-C10 -128° | 6.6 |
| 3 | C1-C2-C4-C5 121°; C2-C4-C5-O6 -65°; C4-C5-O6-C7 166°; C5-O6-C7-C8 171°; C7-C8-P9-C10 -127° | 9.3 |
| 4 | C1-C2-C4-C5 143°; C2-C4-C5-O6 -76°; C4-C5-O6-C7 88°; C5-O6-C7-C8 -165°; C7-C8-P9-C10 -129° | 9.8 |
| 5 | C1-C2-C4-C5 179°; C2-C4-C5-O6 -180°; C4-C5-O6-C7 179°; C5-O6-C7-C8 0°; C7-C8-P9-C10 52° | 14.6 |